Geometry of CC(C)(C)[C@@H]1NCNC[C@H]1C(F)F, C9H18F2N2 (calculated, isolated molecules, Å, at the energy minimum):

31
C9H18F2N2
H -0.735 -2.215 -1.914
C -1.058 -0.791 -0.295
H 2.153 -1.993 -0.253
H 2.531 -1.736 1.449
H -0.055 1.309 -2.030
N -2.299 1.406 -0.408
C 1.748 -1.637 0.697
H 2.947 0.367 -0.729
H 3.318 0.505 0.993
H -3.127 -0.409 0.199
H -1.105 3.013 -0.966
F -1.744 -0.636 -2.568
H -2.623 1.273 -1.357
C 1.311 -0.173 0.591
C -1.486 -1.514 -1.549
C 0.278 -0.049 -0.562
F -2.636 -2.211 -1.346
H 1.558 0.139 2.706
C -1.010 2.072 -0.427
H -0.893 -1.588 0.433
H 0.766 -0.559 -1.399
N 0.089 1.330 -1.030
H 2.301 1.719 0.194
C 0.780 0.273 1.953
H -0.753 2.306 0.606
H -0.082 -0.316 2.268
C 2.542 0.660 0.241
H -1.976 0.312 1.307
H 0.500 1.325 1.955
H 0.934 -2.300 0.990
C -2.175 0.117 0.252

Rotational constants (GHz): 1.119, 0.616, 0.519